Bonds broken and formed (calculated, isolated molecules, 298.15 K, bond dissociation enthalpies in kJ/mol, from a machine-learned potential, ±2 kJ/mol)

CC(C)(C)c1cccnc1Br + hydrogen sulfide (S) -> CC(C)(C)S + 2-bromopyridine (Brc1ccccn1); broken C-C in CC(C)(C)c1cccnc1Br 403.0, S-H in hydrogen sulfide (S) 380.5; formed C-S in CC(C)(C)S 305.4, C-H in 2-bromopyridine (Brc1ccccn1) 478.2; ΔH 783.5 - 783.6 = -0.1 kJ/mol